Distorted molecules: computed positions (Å) and forces (kcal/mol/Å, ±0.2); atoms in the order of the SMILES, hydrogens last

# COC(CN)(CBr)OC

Energy above the relaxed shape: 9.0 kcal/mol

atom  x (Å)   y (Å)   z (Å)   Fx (kcal/mol/Å)  Fy (kcal/mol/Å)  Fz (kcal/mol/Å)
C1    0.787   -0.992  -1.866  -67.1            -37.6            10.6
O2    0.178   -1.056  -0.559  9.5              2.5              -6.1
C3    0.097   0.174   0.152   -18.8            9.6              -38.1
C4    -0.627  -0.193  1.454   80.0             6.8              0.3
N5    0.233   -0.979  2.355   -27.3            6.0              1.8
C6    1.474   0.804   0.245   1.4              -43.1            40.0
Br7   1.548   2.237   1.488   0.7              14.3             10.3
O8    -0.640  1.138   -0.625  -1.1             -17.5            10.6
C9    -1.998  0.760   -0.859  16.6             24.5             -21.4
H10   1.802   -0.924  -1.818  66.0             9.5              6.2
H11   0.553   -1.956  -2.358  -0.4             13.1             7.9
H12   0.356   -0.199  -2.427  -6.0             16.9             -12.0
H13   -0.841  0.731   1.917   -14.8            19.1             16.0
H14   -1.472  -0.732  1.191   -37.1            -22.0            -5.9
H15   0.997   -0.441  2.710   5.7              7.4              1.8
H16   0.594   -1.778  1.882   5.3              -11.9            -7.7
H17   1.828   1.174   -0.672  4.8              8.3              -27.0
H18   2.141   0.018   0.642   -2.7             12.3             -7.3
H19   -2.339  1.416   -1.665  0.0              -3.0             3.5
H20   -2.073  -0.255  -1.194  -1.2             -15.0            -1.0
H21   -2.593  0.948   0.001   -13.6            -0.3             17.5

Bond to hydrogen, length, relaxed length, force on H away from its neighbour:
C1–H10 1.018 1.091 66.7
C1–H11 1.107 1.086 -14.8
C1–H12 1.063 1.090 21.4
C4–H13 1.055 1.088 26.7
C4–H14 1.036 1.090 43.2
N5–H15 1.000 1.011 9.0
N5–H16 0.996 1.012 15.1
C6–H17 1.050 1.085 28.1
C6–H18 1.105 1.083 -13.0
C9–H19 1.094 1.086 -4.4
C9–H20 1.071 1.091 14.6
C9–H21 1.063 1.090 21.7

# CP(C)[C@H]1CC=CCC1

Energy above the relaxed shape: 234.2 kcal/mol

atom  x (Å)   y (Å)   z (Å)   Fx (kcal/mol/Å)  Fy (kcal/mol/Å)  Fz (kcal/mol/Å)
C1    0.074   -2.285  1.534   -323.0           115.0            149.8
P2    -0.345  -0.388  1.786   -21.5            -127.1           112.9
C3    -2.149  -0.767  1.755   43.2             120.6            -243.1
C4    -0.124  0.010   0.238   15.0             76.1             -264.2
C5    -0.688  1.481   -0.082  510.3            -1.4             106.5
C6    -0.179  2.006   -1.478  100.6            -76.0            13.6
C7    0.883   1.518   -2.231  -3.9             6.0              119.4
C8    1.974   0.508   -1.703  -226.7           -43.2            13.2
C9    1.333   0.047   -0.259  138.2            19.2             66.6
H10   -0.210  -2.818  0.754   -62.7            -43.9            -82.3
H11   0.896   -2.462  1.571   415.4            -56.8            7.8
H12   -0.093  -2.829  2.589   -21.0            22.2             -50.6
H13   -2.413  -1.250  2.492   -67.9            -116.7           164.5
H14   -2.553  0.215   1.728   -21.4            22.6             16.2
H15   -2.598  -1.096  0.627   35.8             -0.4             72.2
H16   -0.541  -0.615  -0.722  -2.4             16.5             60.7
H17   -0.430  2.196   0.694   -7.4             -0.1             1.6
H18   -1.444  1.460   -0.362  -516.5           -19.1            -131.3
H19   -0.637  2.829   -1.858  -40.8            47.6             -23.8
H20   1.175   2.016   -3.056  9.6              36.3             -68.6
H21   2.953   0.714   -1.762  74.0             21.5             2.4
H22   1.596   -0.253  -2.385  31.4             -22.6            -6.5
H23   1.901   -0.945  0.129   -28.5            48.2             -24.2
H24   1.901   0.921   0.362   -29.7            -44.7            -12.9

Bond to hydrogen, length, relaxed length, force on H away from its neighbour:
C1–H10 0.986 1.091 106.8
C1–H11 0.842 1.089 418.0
C1–H12 1.199 1.090 -51.7
C3–H13 0.920 1.090 212.6
C3–H14 1.062 1.088 28.6
C3–H15 1.258 1.092 -77.4
C4–H16 1.219 1.098 -55.4
C5–H17 1.086 1.097 -0.7
C5–H18 0.806 1.092 530.3
C6–H19 1.016 1.084 65.9
C7–H20 1.007 1.084 76.9
C8–H21 1.002 1.091 76.6
C8–H22 1.090 1.093 9.0
C9–H23 1.207 1.091 -60.8
C9–H24 1.213 1.094 -52.7

# COc1ccc(/C=C\OP(=O)(O)O)cc1

Energy above the relaxed shape: 149.1 kcal/mol

atom  x (Å)   y (Å)   z (Å)   Fx (kcal/mol/Å)  Fy (kcal/mol/Å)  Fz (kcal/mol/Å)
C1    -0.572  3.733   2.569   -48.8            2.0              51.3
O2    -0.546  3.823   1.219   8.5              39.7             -65.6
C3    -0.394  2.755   0.492   -4.0             -140.9           -59.1
C4    -0.402  2.759   -1.008  -19.7            110.1            94.3
C5    -0.317  1.713   -1.853  28.9             -146.9           405.4
C6    -0.158  0.287   -1.270  -42.8            307.5            233.4
C7    0.036   -0.738  -1.939  17.7             -142.3           -201.6
C8    0.137   -2.039  -1.803  9.8              -74.1            20.8
O9    0.184   -2.602  -0.447  -71.8            166.3            -76.2
P10   0.709   -3.928  -0.199  -72.9            -156.1           -6.7
O11   0.340   -4.898  -1.241  12.0             -2.5             16.3
O12   2.124   -3.637  0.052   198.3            -28.0            0.2
O13   0.129   -4.186  1.267   -31.2            -33.0            -6.3
C14   -0.186  0.322   0.276   7.5              -104.0           -95.0
C15   -0.364  1.365   1.075   -2.4             128.1            -146.5
H16   0.376   3.302   2.963   -20.8            5.8              3.0
H17   -0.790  4.776   2.886   17.9             -16.3            5.3
H18   -1.559  3.195   2.838   42.7             3.1              4.0
H19   -0.599  3.879   -1.260  12.0             -49.9            -14.0
H20   -0.356  1.836   -2.692  -16.6            50.5             -382.2
H21   -0.017  -0.410  -3.009  5.8              -26.5            8.2
H22   0.157   -2.784  -2.656  1.4              21.1             35.9
H23   2.944   -4.215  -0.264  -75.7            40.0             25.4
H24   -0.731  -4.699  1.205   38.3             22.4             2.3
H25   -0.076  -0.730  0.718   -3.3             42.2             -10.8
H26   -0.246  1.291   2.013   9.0              -18.4            158.2

Bond to hydrogen, length, relaxed length, force on H away from its neighbour:
C1–H16 1.113 1.092 -18.9
C1–H17 1.112 1.084 -17.3
C1–H18 1.156 1.092 -37.0
C4–H19 1.165 1.081 -47.0
C5–H20 0.849 1.082 385.8
C7–H21 1.120 1.084 -15.9
C8–H22 1.133 1.081 -40.9
O12–H23 1.052 0.960 -88.6
O13–H24 1.003 0.960 -44.4
C14–H25 1.146 1.078 -43.2
C15–H26 0.948 1.079 159.0